# Computed conformers of ClC/C=C\COc1ccccc1 (isolated molecules, atoms numbered as in the SMILES, hydrogens last, ±0.4 kJ/mol)

conformer	shape	ΔE (kJ/mol)
1	Cl1-C2-C3-C4 117°; C3-C4-C5-O6 -140°; C4-C5-O6-C7 78°; C5-O6-C7-C8 175°	0.0
2	Cl1-C2-C3-C4 -109°; C3-C4-C5-O6 -116°; C4-C5-O6-C7 -177°; C5-O6-C7-C8 1°	1.6
3	Cl1-C2-C3-C4 106°; C3-C4-C5-O6 129°; C4-C5-O6-C7 173°; C5-O6-C7-C8 5°	1.6
4	Cl1-C2-C3-C4 120°; C3-C4-C5-O6 71°; C4-C5-O6-C7 179°; C5-O6-C7-C8 1°	2.2
5	Cl1-C2-C3-C4 134°; C3-C4-C5-O6 18°; C4-C5-O6-C7 74°; C5-O6-C7-C8 -1°	2.9